**Enthalpies of isomers (calculated, gas phase, 298.15 K, ±0.8 kJ/mol)**

**C6H13N3O2**

| isomer | relative enthalpy (kJ/mol) |
| --- | --- |
| N[C@@H](NO)[C@@H]1OCC[C@H]2N[C@@H]12 | 0.0 |
| N[C@@H](NO)[C@@H]1OCC[C@@H]2N[C@H]12 | 1.0 |

**C7H13NO**

| isomer | relative enthalpy (kJ/mol) |
| --- | --- |
| C=C(C)[C@@H]1O[C@H]1N(C)C | 0.0 |
| C=C(C)[C@@H]1O[C@@H]1N(C)C | 5.9 |